Conformers (computed, gas phase, atoms numbered as in the SMILES, hydrogens last, machine-learned potential, ±0.4 kJ/mol)

O=CNC(=O)c1cc2ncccc2cc1/C=N/O:

conformer	shape	relative energy (kJ/mol)
1	O1-C2-N3-C4 -178°; C2-N3-C4-O5 4°; N3-C4-C6-C7 39°; C14-C15-C16-N17 14°; C16-N17-O18-H27 -178°	0.0
2	O1-C2-N3-C4 178°; C2-N3-C4-O5 -3°; N3-C4-C6-C7 -41°; C14-C15-C16-N17 20°; C16-N17-O18-H27 -178°	0.3
3	O1-C2-N3-C4 -170°; C2-N3-C4-O5 166°; N3-C4-C6-C7 -81°; C14-C15-C16-N17 163°; C16-N17-O18-H27 -179°	7.0
4	O1-C2-N3-C4 175°; C2-N3-C4-O5 -164°; N3-C4-C6-C7 54°; C14-C15-C16-N17 -20°; C16-N17-O18-H27 178°	7.2
5	O1-C2-N3-C4 -174°; C2-N3-C4-O5 164°; N3-C4-C6-C7 -54°; C14-C15-C16-N17 4°; C16-N17-O18-H27 180°	7.2

O=CNC(=O)n1nnc([N+](=O)[O-])n1:

conformer	shape	relative energy (kJ/mol)
1	O1-C2-N3-C4 -180°; C2-N3-C4-O5 0°; N3-C4-N6-N7 -178°; N8-C9-N10-O11 -180°	0.0
2	O1-C2-N3-C4 180°; C2-N3-C4-O5 0°; N3-C4-N6-N7 0°; N8-C9-N10-O11 -179°	0.2
3	O1-C2-N3-C4 1°; C2-N3-C4-O5 -1°; N3-C4-N6-N7 -180°; N8-C9-N10-O11 0°	17.9
4	O1-C2-N3-C4 0°; C2-N3-C4-O5 0°; N3-C4-N6-N7 -1°; N8-C9-N10-O11 1°	18.4